**Calculated isomers (isolated molecules, 298.15 K)**

C9H8F3NOS (±0.2 kcal/mol)

isomer	ΔH relative to the lowest isomer listed (kcal/mol)
O/N=C(\S)Cc1ccc(C(F)(F)F)cc1	0.0
O/N=C(/S)Cc1ccc(C(F)(F)F)cc1	3.6

C6H4N2S (±0.4 kcal/mol)

isomer	ΔH relative to the lowest isomer listed (kcal/mol)
c1cnc2csnc2c1	0.0
c1cnc2nscc2c1	0.0
c1cc2cnncc2s1	15.3
C#Cc1ncncc1S	37.8
C#C/C=C\c1nncs1	57.8

C20H30FNO2 (±0.3 kcal/mol)

isomer	ΔH relative to the lowest isomer listed (kcal/mol)
CN(c1ccccc1)[C@@H](CO)[C@@H]1C[C@H](F)C[C@H](C(C)(C)CC=O)C1	0.0
CN(c1ccccc1)[C@@H](CO)[C@@H]1C[C@@H](F)C[C@H](C(C)(C)CC=O)C1	1.5
CN(c1ccccc1)[C@@H](CO)[C@@H]1C[C@H](F)C[C@@H](C(C)(C)CC=O)C1	2.8

C9H14O (±0.2 kcal/mol)

isomer	ΔH relative to the lowest isomer listed (kcal/mol)
C=C[C@@H](C=O)C[C@H](C)C=C	0.0
C=C[C@@H](C=O)C[C@@H](C)C=C	0.4